Computed electron affinities of radicals (isolated molecules, 298.15 K, machine-learned potential, ±2 kJ/mol):

radical: anion | electron affinity (kJ/mol)
C=CC(CC#N)OC(=O)[CH]C(F)(F)F: C=CC(CC#N)OC(=O)[CH-]C(F)(F)F | 310